Conformers (calculated, isolated molecules, atoms numbered as in the SMILES, hydrogens last, machine-learned potential, ±0.1 kcal/mol)

CC(=O)/C=C/N(C)CC(C)=O

conformer	shape	relative energy (kcal/mol)
1	C1-C2-C4-C5 -178°; C4-C5-N6-C7 -4°; C5-N6-C8-C9 91°; N6-C8-C9-C10 -47°	0.00
2	C1-C2-C4-C5 -180°; C4-C5-N6-C7 -180°; C5-N6-C8-C9 -72°; N6-C8-C9-C10 -25°	0.08
3	C1-C2-C4-C5 -177°; C4-C5-N6-C7 -164°; C5-N6-C8-C9 -78°; N6-C8-C9-C10 170°	0.15

CC(=O)/C=C\N(C)CC(C)C

conformer	shape	relative energy (kcal/mol)
1	C1-C2-C4-C5 -172°; C4-C5-N6-C7 19°; C5-N6-C8-C9 79°; N6-C8-C9-C10 54°	0.00
2	C1-C2-C4-C5 -169°; C4-C5-N6-C7 -176°; C5-N6-C8-C9 65°; N6-C8-C9-C10 61°	0.49
3	C1-C2-C4-C5 167°; C4-C5-N6-C7 -15°; C5-N6-C8-C9 98°; N6-C8-C9-C10 177°	0.82
4	C1-C2-C4-C5 -29°; C4-C5-N6-C7 -23°; C5-N6-C8-C9 -110°; N6-C8-C9-C10 62°	4.15
5	C1-C2-C4-C5 -28°; C4-C5-N6-C7 -27°; C5-N6-C8-C9 -95°; N6-C8-C9-C10 -60°	4.70

CC(=O)/C=C\N(C)CCCl

conformer	shape	relative energy (kcal/mol)
1	C1-C2-C4-C5 171°; C4-C5-N6-C7 178°; C5-N6-C8-C9 -61°; N6-C8-C9-Cl10 -62°	0.00
2	C1-C2-C4-C5 179°; C4-C5-N6-C7 -177°; C5-N6-C8-C9 99°; N6-C8-C9-Cl10 71°	0.57
3	C1-C2-C4-C5 179°; C4-C5-N6-C7 178°; C5-N6-C8-C9 118°; N6-C8-C9-Cl10 172°	1.18
4	C1-C2-C4-C5 -171°; C4-C5-N6-C7 19°; C5-N6-C8-C9 -86°; N6-C8-C9-Cl10 -177°	2.02
5	C1-C2-C4-C5 -174°; C4-C5-N6-C7 -162°; C5-N6-C8-C9 141°; N6-C8-C9-Cl10 -60°	2.40